## Vibrations, computed (isolated molecules, harmonic)

### C=Cc1nnc[nH]1, C4H5N3

Harmonic vibrations (cm^-1): 86, 220, 249, 484, 519, 590, 673, 678, 775, 842, 922, 964, 1018, 1022, 1040, 1044, 1111, 1243, 1307, 1371, 1440, 1453, 1522, 1564, 1698, 3152, 3205, 3250, 3278, 3680
Zero-point energy: 241.6 kJ/mol
Entropy at 298.15 K (vibrations below 60 cm^-1 counted as 60): 324.0 J/(mol K)
Rotational constants (GHz): 8.425, 2.112, 1.689

### C[C@H]1CCC=C[C@H]1C1CC1, C10H16

Harmonic vibrations (cm^-1): 82, 101, 163, 186, 244, 267, 280, 318, 360, 444, 481, 502, 575, 695, 739, 767, 804, 829, 870, 899, 913, 940, 949, 970, 993, 1008, 1040, 1050, 1068, 1074, 1076, 1133, 1137, 1143, 1156, 1202, 1217, 1225, 1244, 1270, 1300, 1325, 1333, 1372, 1378, 1402, 1413, 1420, 1429, 1473, 1483, 1499, 1502, 1505, 1516, 1701, 2991, 3005, 3015, 3028, 3032, 3061, 3075, 3104, 3110, 3138, 3143, 3146, 3155, 3168, 3224, 3237
Zero-point energy: 622.7 kJ/mol
Entropy at 298.15 K (vibrations below 60 cm^-1 counted as 60): 399.5 J/(mol K)
Rotational constants (GHz): 2.047, 1.099, 0.807